Conformers (calculated, gas phase, atoms numbered as in the SMILES, hydrogens last, ±0.1 kcal/mol):

**CP(C)[C@]1(NO)c2conc2[C@@H]1Nc1nsc(CN)c1C(F)F**

conformer,shape,relative energy (kcal/mol)
1,C1-P2-C4-N5 69°; P2-C4-N5-O6 -180°; C4-N5-O6-H31 119°; C11-C12-N13-C14 -169°; C12-N13-C14-N15 -20°,0.00
2,C1-P2-C4-N5 -21°; P2-C4-N5-O6 -57°; C4-N5-O6-H31 -124°; C11-C12-N13-C14 -176°; C12-N13-C14-N15 -5°,0.73
3,C1-P2-C4-N5 62°; P2-C4-N5-O6 -176°; C4-N5-O6-H31 -121°; C11-C12-N13-C14 165°; C12-N13-C14-N15 -12°,2.16
4,C1-P2-C4-N5 56°; P2-C4-N5-O6 53°; C4-N5-O6-H31 75°; C11-C12-N13-C14 173°; C12-N13-C14-N15 -6°; hydrogen bond O6-H···N15 2.10 Å,2.57
5,C1-P2-C4-N5 74°; P2-C4-N5-O6 -64°; C4-N5-O6-H31 -124°; C11-C12-N13-C14 178°; C12-N13-C14-N15 8°,2.62

**C=C/C=C(/C(=O)CC=C)S(C)(=O)=O**

conformer,shape,relative energy (kcal/mol)
1,C1-C2-C3-C4 176°; C3-C4-C5-O6 36°; C4-C5-C7-C8 47°; C5-C7-C8-C9 108°; C3-C4-S10-C11 -70°,0.00
2,C1-C2-C3-C4 177°; C3-C4-C5-O6 -20°; C4-C5-C7-C8 -159°; C5-C7-C8-C9 128°; C3-C4-S10-C11 -85°,0.10
3,C1-C2-C3-C4 -176°; C3-C4-C5-O6 -32°; C4-C5-C7-C8 -158°; C5-C7-C8-C9 127°; C3-C4-S10-C11 72°,0.45
4,C1-C2-C3-C4 175°; C3-C4-C5-O6 24°; C4-C5-C7-C8 167°; C5-C7-C8-C9 128°; C3-C4-S10-C11 -71°,0.76
5,C1-C2-C3-C4 176°; C3-C4-C5-O6 43°; C4-C5-C7-C8 -142°; C5-C7-C8-C9 125°; C3-C4-S10-C11 -73°,0.96

**C=C/C=C(\C(=O)CC=C)S(C)(=O)=O**

conformer,shape,relative energy (kcal/mol)
1,C1-C2-C3-C4 178°; C3-C4-C5-O6 124°; C4-C5-C7-C8 137°; C5-C7-C8-C9 -129°; C3-C4-S10-C11 -111°,0.00
2,C1-C2-C3-C4 -179°; C3-C4-C5-O6 -42°; C4-C5-C7-C8 111°; C5-C7-C8-C9 -119°; C3-C4-S10-C11 116°,0.09
3,C1-C2-C3-C4 -179°; C3-C4-C5-O6 -74°; C4-C5-C7-C8 -51°; C5-C7-C8-C9 -109°; C3-C4-S10-C11 110°,0.34
4,C1-C2-C3-C4 177°; C3-C4-C5-O6 67°; C4-C5-C7-C8 64°; C5-C7-C8-C9 -105°; C3-C4-S10-C11 -112°,0.45
5,C1-C2-C3-C4 178°; C3-C4-C5-O6 86°; C4-C5-C7-C8 -129°; C5-C7-C8-C9 -110°; C3-C4-S10-C11 -109°,2.00

**O=C(O)C[C@H](Cl)CCCc1ccccc1**

conformer,shape,relative energy (kcal/mol)
1,O1-C2-O3-H16 1°; O1-C2-C4-C5 40°; C2-C4-C5-Cl6 -167°; C4-C5-C7-C8 -179°; C5-C7-C8-C9 65°,0.00
2,O1-C2-O3-H16 0°; O1-C2-C4-C5 -34°; C2-C4-C5-Cl6 -69°; C4-C5-C7-C8 177°; C5-C7-C8-C9 57°,0.88
3,O1-C2-O3-H16 0°; O1-C2-C4-C5 -30°; C2-C4-C5-Cl6 -70°; C4-C5-C7-C8 57°; C5-C7-C8-C9 178°,0.99
4,O1-C2-O3-H16 0°; O1-C2-C4-C5 -33°; C2-C4-C5-Cl6 -68°; C4-C5-C7-C8 -176°; C5-C7-C8-C9 177°,1.02
5,O1-C2-O3-H16 0°; O1-C2-C4-C5 -37°; C2-C4-C5-Cl6 -68°; C4-C5-C7-C8 -61°; C5-C7-C8-C9 -56°,1.20

**CC(C)(C)CC(=O)OC(=O)CN**

conformer,shape,relative energy (kcal/mol)
1,C1-C2-C5-C6 66°; C2-C5-C6-O7 -79°; C5-C6-O8-C9 -176°; C6-O8-C9-O10 -109°; O8-C9-C11-N12 -179°,0.00
2,C1-C2-C5-C6 -64°; C2-C5-C6-O7 9°; C5-C6-O8-C9 81°; C6-O8-C9-O10 -2°; O8-C9-C11-N12 177°,0.19
3,C1-C2-C5-C6 -65°; C2-C5-C6-O7 79°; C5-C6-O8-C9 -67°; C6-O8-C9-O10 -5°; O8-C9-C11-N12 177°,0.46
4,C1-C2-C5-C6 -180°; C2-C5-C6-O7 -2°; C5-C6-O8-C9 171°; C6-O8-C9-O10 150°; O8-C9-C11-N12 -161°,0.78

**NC[C@H](N)C(=O)OCC1CC1**

conformer,shape,relative energy (kcal/mol)
1,H12-N1-C2-C3 48°; N1-C2-C3-N4 -60°; C2-C3-N4-H17 166°; C2-C3-C5-O6 99°; C3-C5-O7-C8 174°,0.00
2,H12-N1-C2-C3 -69°; N1-C2-C3-N4 -59°; C2-C3-N4-H17 -80°; C2-C3-C5-O6 101°; C3-C5-O7-C8 177°,0.22
3,H12-N1-C2-C3 -160°; N1-C2-C3-N4 62°; C2-C3-N4-H17 -169°; C2-C3-C5-O6 -10°; C3-C5-O7-C8 179°,0.25
4,H12-N1-C2-C3 -79°; N1-C2-C3-N4 -179°; C2-C3-N4-H17 178°; C2-C3-C5-O6 21°; C3-C5-O7-C8 -178°,1.23
5,H12-N1-C2-C3 163°; N1-C2-C3-N4 -180°; C2-C3-N4-H17 -65°; C2-C3-C5-O6 21°; C3-C5-O7-C8 -176°,1.42